## Computed proton affinities (isolated molecules, 298.15 K, ±0.6 kcal/mol)

### NCNC(=O)c1cccc(C=O)c1

ion formed: atom | proton affinity (kcal/mol)
[NH3+]CNC(=O)c1cccc(C=O)c1: N | 221.0
NCNC(=[OH+])c1cccc(C=O)c1: O | 220.7
NCNC(=O)c1cccc(C=[OH+])c1: O | 197.9

### NCNC(=O)c1cccc(CO)c1

[NH3+]CNC(=O)c1cccc(CO)c1: N | 225.5
NCNC(=[OH+])c1cccc(CO)c1: O | 221.4

### NCNC(=O)c1cccc(F)c1

[NH3+]CNC(=O)c1cccc(F)c1: N | 220.7
NCNC(=[OH+])c1cccc(F)c1: O | 215.1

### NCNC(=O)c1cccc(O)c1

[NH3+]CNC(=O)c1cccc(O)c1: N | 222.8
NCNC(=[OH+])c1cccc(O)c1: O | 218.6
NCNC(=O)c1cccc([OH2+])c1: O | 177.1